# Calculated bond dissociation enthalpies (gas phase, 298.15 K, some bonds left out, from a machine-learned potential, ±0.02 eV)

## CC(=O)OC1CCN(c2ccccc2)CC1

bond	radicals formed	bond dissociation enthalpy (eV)
C-O	CC([O])=O + [CH]1CCN(c2ccccc2)CC1	3.939
C-H	CC(=O)OC1C[CH]N(c2ccccc2)CC1 + [H] (hydrogen atom)	4.057
C-C	[CH3] (methyl radical) + O=[C]OC1CCN(c2ccccc2)CC1	4.073
C-N	CC(=O)OC1CC[N]CC1 + [c]1ccccc1 (phenyl radical)	4.152
C-H	[CH2]C(=O)OC1CCN(c2ccccc2)CC1 + [H] (hydrogen atom)	4.271
C-H	CC(=O)O[C]1CCN(c2ccccc2)CC1 + [H] (hydrogen atom)	4.325
C-O	C[C]=O (acetyl radical) + [O]C1CCN(c2ccccc2)CC1	4.379
C-H	CC(=O)OC1[CH]CN(c2ccccc2)CC1 + [H] (hydrogen atom)	4.416
C-H	CC(=O)OC1CCN(c2[c]cccc2)CC1 + [H] (hydrogen atom)	4.833
C-H	CC(=O)OC1CCN(c2c[c]ccc2)CC1 + [H] (hydrogen atom)	4.864
C-H	CC(=O)OC1CCN(c2cc[c]cc2)CC1 + [H] (hydrogen atom)	4.921

## CS(=O)(=O)OCC1CO1

bond	radicals formed	bond dissociation enthalpy (eV)
C-S	[CH3] (methyl radical) + O=[S](=O)OCC1CO1	3.401
O-S	C[S](=O)=O + [O]CC1CO1	3.538
C-O	CS([O])(=O)=O + [CH2]C1CO1	3.671
C-H	CS(=O)(=O)O[CH]C1CO1 + [H] (hydrogen atom)	4.154
C-C	[CH2]OS(C)(=O)=O + [CH]1CO1	4.158
C-H	CS(=O)(=O)OC[C]1CO1 + [H] (hydrogen atom)	4.508
C-H	CS(=O)(=O)OCC1[CH]O1 + [H] (hydrogen atom)	4.513
C-H	[CH2]S(=O)(=O)OCC1CO1 + [H] (hydrogen atom)	4.571

## COC(=O)CNCN(C)C

bond	radicals formed	bond dissociation enthalpy (eV)
C-N	[CH2]NCC(=O)OC + C[N]C	3.286
C-N	COC(=O)C[NH] + [CH2]N(C)C	3.395
C-N	C[N]CNCC(=O)OC + [CH3] (methyl radical)	3.456
C-N	[CH2]C(=O)OC + CN(C)C[NH]	3.484
C-H	COC(=O)[CH]NCN(C)C + [H] (hydrogen atom)	3.505
C-C	CO[C]=O + [CH2]NCN(C)C	3.780
C-H	COC(=O)CN[CH]N(C)C + [H] (hydrogen atom)	4.039
C-H	[CH2]N(C)CNCC(=O)OC + [H] (hydrogen atom)	4.054
N-H	COC(=O)C[N]CN(C)C + [H] (hydrogen atom)	4.270
C-H	[CH2]OC(=O)CNCN(C)C + [H] (hydrogen atom)	4.311
C-O	C[O] (methoxy radical) + CN(C)CNC[C]=O	4.334

## Fc1cnnc(NC(C2CCC(OC(F)(F)F)S2)C(F)(F)F)c1

bond	radicals formed	bond dissociation enthalpy (eV)
C-C	Fc1cnnc(N[CH]C(F)(F)F)c1 + FC(F)(F)OC1CC[CH]S1	3.362
C-N	[NH]c1cc(F)cnn1 + FC(F)(F)[CH]C1CCC(OC(F)(F)F)S1	3.562
C-C	Fc1cnnc(N[CH]C2CCC(OC(F)(F)F)S2)c1 + F[C](F)F	3.983
C-O	Fc1cnnc(NC(C2CC[CH]S2)C(F)(F)F)c1 + [O]C(F)(F)F	4.024
C-H	Fc1cnnc(NC([C]2CCC(OC(F)(F)F)S2)C(F)(F)F)c1 + [H] (hydrogen atom)	4.062
N-H	Fc1cnnc([N]C(C2CCC(OC(F)(F)F)S2)C(F)(F)F)c1 + [H] (hydrogen atom)	4.193
C-H	Fc1cnnc(N[C](C2CCC(OC(F)(F)F)S2)C(F)(F)F)c1 + [H] (hydrogen atom)	4.203
C-H	Fc1cnnc(NC(C2CC[C](OC(F)(F)F)S2)C(F)(F)F)c1 + [H] (hydrogen atom)	4.230
C-H	Fc1cnnc(NC(C2[CH]CC(OC(F)(F)F)S2)C(F)(F)F)c1 + [H] (hydrogen atom)	4.266
C-O	[O]C1CCC(C(Nc2cc(F)cnn2)C(F)(F)F)S1 + F[C](F)F	4.317
C-H	Fc1cnnc(NC(C2C[CH]C(OC(F)(F)F)S2)C(F)(F)F)c1 + [H] (hydrogen atom)	4.418
C-N	Fc1c[c]nnc1 + [NH]C(C1CCC(OC(F)(F)F)S1)C(F)(F)F	4.635
C-H	Fc1[c]nnc(NC(C2CCC(OC(F)(F)F)S2)C(F)(F)F)c1 + [H] (hydrogen atom)	4.864
C-H	Fc1[c]c(NC(C2CCC(OC(F)(F)F)S2)C(F)(F)F)nnc1 + [H] (hydrogen atom)	5.034
C-F	[F] (fluorine atom) + FC(F)(F)OC1CCC(C(Nc2c[c]cnn2)C(F)(F)F)S1	5.476
C-F	F[C](F)C(Nc1cc(F)cnn1)C1CCC(OC(F)(F)F)S1 + [F] (fluorine atom)	5.557
C-F	F[C](F)OC1CCC(C(Nc2cc(F)cnn2)C(F)(F)F)S1 + [F] (fluorine atom)	5.585

## CC(=O)O[SiH2]OCS

bond	radicals formed	bond dissociation enthalpy (eV)
C-S	[CH2]O[SiH2]OC(C)=O + [SH] (sulfanyl radical)	3.199
S-H	CC(=O)O[SiH2]OC[S] + [H] (hydrogen atom)	3.779
C-O	CC(=O)O[SiH2][O] + [CH2]S	3.998
C-H	CC(=O)O[SiH2]O[CH]S + [H] (hydrogen atom)	4.109
C-C	[CH3] (methyl radical) + O=[C]O[SiH2]OCS	4.164
Si-H	CC(=O)O[SiH]OCS + [H] (hydrogen atom)	4.232
C-H	[CH2]C(=O)O[SiH2]OCS + [H] (hydrogen atom)	4.267
C-O	C[C]=O (acetyl radical) + [O][SiH2]OCS	4.617
O-Si	CC(=O)O[SiH2] + [O]CS	5.246
O-Si	CC([O])=O + [SiH2]OCS	5.358

## CCc1ccc(C(C)(C)C)s1

bond	radicals formed	bond dissociation enthalpy (eV)
C-C	CCc1ccc([C](C)C)s1 + [CH3] (methyl radical)	3.157
C-C	[CH3] (methyl radical) + [CH2]c1ccc(C(C)(C)C)s1	3.232
C-H	C[CH]c1ccc(C(C)(C)C)s1 + [H] (hydrogen atom)	3.640
C-H	[CH2]Cc1ccc(C(C)(C)C)s1 + [H] (hydrogen atom)	4.409
C-H	[CH2]C(C)(C)c1ccc(CC)s1 + [H] (hydrogen atom)	4.445
C-C	CCc1cc[c]s1 + C[C](C)C (tert-butyl radical)	4.544
C-C	[CH2]C (ethyl radical) + CC(C)(C)c1cc[c]s1	4.640
C-H	CCc1c[c]c(C(C)(C)C)s1 + [H] (hydrogen atom)	4.964
C-H	CCc1[c]cc(C(C)(C)C)s1 + [H] (hydrogen atom)	4.984

## OCc1ccc(S)cn1

bond	radicals formed	bond dissociation enthalpy (eV)
C-H	O[CH]c1ccc(S)cn1 + [H] (hydrogen atom)	3.431
S-H	OCc1ccc([S])cn1 + [H] (hydrogen atom)	3.482
C-O	[OH] (hydroxyl radical) + [CH2]c1ccc(S)cn1	3.617
C-S	OCc1cc[c]cn1 + [SH] (sulfanyl radical)	3.828
C-C	[CH2]O + Sc1cc[c]nc1	4.260
O-H	[O]Cc1ccc(S)cn1 + [H] (hydrogen atom)	4.604
C-H	OCc1ccc(S)[c]n1 + [H] (hydrogen atom)	4.697
C-H	OCc1c[c]c(S)cn1 + [H] (hydrogen atom)	4.890
C-H	OCc1[c]cc(S)cn1 + [H] (hydrogen atom)	4.912

## NCNc1cccnc1

bond	radicals formed	bond dissociation enthalpy (eV)
C-N	[CH2]N + [NH]c1cccnc1	3.011
C-N	[NH2] (amino radical) + [CH2]Nc1cccnc1	3.468
N-H	NC[N]c1cccnc1 + [H] (hydrogen atom)	3.858
C-H	N[CH]Nc1cccnc1 + [H] (hydrogen atom)	3.921
C-N	[NH]CN + [c]1cccnc1	4.355
N-H	[NH]CNc1cccnc1 + [H] (hydrogen atom)	4.406
C-H	NCNc1[c]nccc1 + [H] (hydrogen atom)	4.568
C-H	NCNc1cc[c]nc1 + [H] (hydrogen atom)	4.710
C-H	NCNc1[c]ccnc1 + [H] (hydrogen atom)	4.833
C-H	NCNc1c[c]cnc1 + [H] (hydrogen atom)	4.886